Bonds broken and formed (calculated, gas phase, 298.15 K, bond dissociation enthalpies in kJ/mol, machine-learned potential, ±1.9 kJ/mol):

CCC(Br)CC=O + Cl (hydrogen chloride) -> O=CCC(Cl)Br + CC (ethane); broken C-C in CCC(Br)CC=O 374.1, Cl-H in Cl (hydrogen chloride) 431.1; formed C-Cl in O=CCC(Cl)Br 331.6, C-H in CC (ethane) 422.8; ΔH 805.2 - 754.4 = 50.8 kJ/mol